# Computed conformers (gas phase, atoms numbered as in the SMILES, hydrogens last, from a machine-learned potential, ±0.004 eV)

## CC[C@@H](N)C(=O)NC[N+](=O)[O-]

conformer	shape	ΔE (eV)
1	C1-C2-C3-N4 -60°; C2-C3-N4-H18 42°; C2-C3-C5-O6 33°; C3-C5-N7-C8 169°; C5-N7-C8-N9 -78°; hydrogen bond N7-H···N4 2.12 Å	0.000
2	C1-C2-C3-N4 180°; C2-C3-N4-H18 -167°; C2-C3-C5-O6 90°; C3-C5-N7-C8 -168°; C5-N7-C8-N9 77°	0.008
3	C1-C2-C3-N4 62°; C2-C3-N4-H18 43°; C2-C3-C5-O6 30°; C3-C5-N7-C8 169°; C5-N7-C8-N9 -80°; hydrogen bond N7-H···N4 2.12 Å	0.008
4	C1-C2-C3-N4 68°; C2-C3-N4-H18 -46°; C2-C3-C5-O6 82°; C3-C5-N7-C8 -169°; C5-N7-C8-N9 82°; hydrogen bond N7-H···N4 2.14 Å	0.010
5	C1-C2-C3-N4 -59°; C2-C3-N4-H18 -156°; C2-C3-C5-O6 74°; C3-C5-N7-C8 -168°; C5-N7-C8-N9 83°; hydrogen bond N7-H···N4 2.13 Å	0.020

## O=[N+]([O-])C/C=N\CCO

conformer	shape	ΔE (eV)
1	O1-N2-C4-C5 66°; N2-C4-C5-N6 138°; C5-N6-C7-C8 91°; N6-C7-C8-O9 -70°; C7-C8-O9-H17 170°	0.000
2	O1-N2-C4-C5 -58°; N2-C4-C5-N6 -172°; C5-N6-C7-C8 -173°; N6-C7-C8-O9 -58°; C7-C8-O9-H17 55°	0.001
3	O1-N2-C4-C5 67°; N2-C4-C5-N6 130°; C5-N6-C7-C8 -160°; N6-C7-C8-O9 -59°; C7-C8-O9-H17 53°	0.020

## CC(C)(C)c1cccc(C(=O)OCBr)c1

conformer	shape	ΔE (eV)
1	C1-C2-C5-C6 2°; C8-C9-C10-O11 -177°; C9-C10-O12-C13 -178°; C10-O12-C13-Br14 86°	0.000
2	C1-C2-C5-C6 -179°; C8-C9-C10-O11 -3°; C9-C10-O12-C13 176°; C10-O12-C13-Br14 -85°	0.003
3	C1-C2-C5-C6 180°; C8-C9-C10-O11 180°; C9-C10-O12-C13 -180°; C10-O12-C13-Br14 180°	0.078
4	C1-C2-C5-C6 120°; C8-C9-C10-O11 0°; C9-C10-O12-C13 180°; C10-O12-C13-Br14 -179°	0.079
5	C1-C2-C5-C6 0°; C8-C9-C10-O11 180°; C9-C10-O12-C13 -180°; C10-O12-C13-Br14 179°	0.079